**Computed conformers (isolated molecules, atoms numbered as in the SMILES, hydrogens last, machine-learned potential, ±0.4 kJ/mol)**

**COC(=O)[C@@H]1CC[C@@H]2C[C@@H](C)C[C@@H](OC)[C@H]2O1**

| conformer | shape | energy above the lowest (kJ/mol) |
| --- | --- | --- |
| 1 | C1-O2-C3-O4 0°; O2-C3-C5-C6 -58°; C12-C13-O14-C15 -147°; C3 on C5 axial; C9 on C8 equatorial; C13 on C16 equatorial; C7 on C8 equatorial; C11 on C10 axial; O14 on C13 axial; O17 on C16 equatorial | 0.00 |
| 2 | C1-O2-C3-O4 0°; O2-C3-C5-C6 147°; C12-C13-O14-C15 -146°; C3 on C5 axial; C9 on C8 equatorial; C13 on C16 equatorial; C7 on C8 equatorial; C11 on C10 axial; O14 on C13 axial; O17 on C16 equatorial | 1.74 |
| 3 | C1-O2-C3-O4 0°; O2-C3-C5-C6 152°; C12-C13-O14-C15 -77°; C3 on C5 axial; C9 on C8 equatorial; C13 on C16 equatorial; C7 on C8 equatorial; C11 on C10 axial; O14 on C13 axial; O17 on C16 equatorial | 4.89 |
| 4 | C1-O2-C3-O4 0°; O2-C3-C5-C6 -60°; C12-C13-O14-C15 -165° | 19.43 |

**COC(=O)[C@@H]1CC[C@@H]2C[C@@H](C)C[C@H](OC)[C@H]2O1**

| conformer | shape | energy above the lowest (kJ/mol) |
| --- | --- | --- |
| 1 | C1-O2-C3-O4 1°; O2-C3-C5-C6 158°; C12-C13-O14-C15 158°; C3 on C5 axial; C9 on C8 equatorial; C13 on C16 equatorial; C7 on C8 equatorial; C11 on C10 axial; O14 on C13 equatorial; O17 on C16 equatorial | 0.00 |
| 2 | C1-O2-C3-O4 1°; O2-C3-C5-C6 -52°; C12-C13-O14-C15 161°; C3 on C5 axial; C9 on C8 equatorial; C13 on C16 equatorial; C7 on C8 equatorial; C11 on C10 axial; O14 on C13 equatorial; O17 on C16 equatorial | 2.91 |
| 3 | C1-O2-C3-O4 1°; O2-C3-C5-C6 160°; C12-C13-O14-C15 86°; C3 on C5 axial; C9 on C8 equatorial; C13 on C16 equatorial; C7 on C8 equatorial; C11 on C10 axial; O14 on C13 equatorial; O17 on C16 equatorial | 6.27 |
| 4 | C1-O2-C3-O4 1°; O2-C3-C5-C6 -61°; C12-C13-O14-C15 87°; C3 on C5 axial; C9 on C8 equatorial; C13 on C16 equatorial; C7 on C8 equatorial; C11 on C10 axial; O14 on C13 equatorial; O17 on C16 equatorial | 8.03 |